Relaxed molecules, calculated positions (Å). Atoms in the order of the SMILES, hydrogens last

{"atoms": ["C", "C", "C", "C", "C", "C", "N", "C", "C", "C", "H", "H", "H", "H", "H", "H", "H", "H", "H"],
 "positions": [[1.219, -0.123, -2.917], [1.642, -0.72, -1.96], [2.14, -1.433, -0.787], [1.449, -1.072, 0.496], [0.455, -0.185, 0.622], [-0.139, 0.081, 1.93], [-1.056, 0.916, 2.231], [-1.595, 1.75, 1.149], [-2.459, 0.998, 0.238], [-3.157, 0.358, -0.506], [0.851, 0.398, -3.766], [3.211, -1.243, -0.68], [2.042, -2.508, -0.952], [1.808, -1.592, 1.377], [0.08, 0.326, -0.255], [0.252, -0.514, 2.755], [-2.176, 2.547, 1.61], [-0.793, 2.223, 0.576], [-3.774, -0.205, -1.161]]}

Bonds of each atom but hydrogen, with their lengths:
C1: C2 1.205, H11 1.062
C2: C1 1.205, C3 1.460
C3: C2 1.460, C4 1.501, H12 1.093, H13 1.092
C4: C3 1.501, C5 1.338, H14 1.084
C5: C4 1.338, C6 1.461, H15 1.082
C6: C5 1.461, N7 1.276, H16 1.090
N7: C6 1.276, C8 1.469
C8: N7 1.469, C9 1.464, H17 1.089, H18 1.093
C9: C8 1.464, C10 1.204
C10: C9 1.204, H19 1.061

Double bonds: C4=C5, C6=N7
Triple bonds: C1#C2, C9#C10

SMILES: C#CC/C=C/C=N\CC#C

---

{"atoms": ["C", "O", "C", "C", "C", "C", "C", "O", "C", "C", "C", "C", "C", "C", "H", "H", "H", "H", "H", "H", "H", "H", "H", "H", "H", "H", "H", "H"],
 "positions": [[-2.293, -3.245, 3.566], [-1.716, -1.951, 3.554], [-1.163, -1.531, 2.393], [-1.118, -2.289, 1.223], [-0.518, -1.756, 0.09], [0.036, -0.479, 0.095], [0.662, 0.034, -1.156], [0.724, -0.663, -2.15], [1.229, 1.441, -1.151], [1.748, 1.866, -2.492], [0.807, 2.511, -3.463], [1.875, 3.332, -2.789], [-0.019, 0.269, 1.277], [-0.61, -0.248, 2.415], [-1.547, -4.009, 3.343], [-3.112, -3.316, 2.85], [-2.674, -3.391, 4.571], [-1.54, -3.281, 1.185], [-0.473, -2.329, -0.826], [0.452, 2.131, -0.813], [2.019, 1.484, -0.393], [2.495, 1.214, -2.919], [0.926, 2.285, -4.51], [-0.215, 2.655, -3.142], [2.712, 3.66, -3.386], [1.566, 4.027, -2.022], [0.403, 1.263, 1.316], [-0.657, 0.319, 3.333]]}

Bonds of each atom but hydrogen, with their lengths:
C1: O2 1.417, H15 1.091, H16 1.090, H17 1.085
O2: C1 1.417, C3 1.353
C3: O2 1.353, C4 1.395, C14 1.397
C4: C3 1.395, C5 1.388, H18 1.079
C5: C4 1.388, C6 1.392, H19 1.081
C6: C5 1.392, C7 1.490, C13 1.400
C7: C6 1.490, O8 1.216, C9 1.517
O8: C7 1.216
C9: C7 1.517, C10 1.499, H20 1.093, H21 1.096
C10: C9 1.499, C11 1.498, C12 1.501, H22 1.080
C11: C10 1.498, C12 1.506, H23 1.078, H24 1.081
C12: C10 1.501, C11 1.506, H25 1.079, H26 1.080
C13: C6 1.400, C14 1.383, H27 1.081
C14: C3 1.397, C13 1.383, H28 1.080

Double bond: C7=O8
Aromatic bonds: C3:C4, C3:C14, C4:C5, C5:C6, C6:C13, C13:C14

SMILES: COc1ccc(C(=O)CC2CC2)cc1

---

{"atoms": ["C", "N", "C", "C", "C", "N", "O", "C", "C", "C", "C", "C", "C", "H", "H", "H", "H", "H", "H", "H", "H", "H", "H", "H", "H", "H", "H"],
 "positions": [[0.988, -3.294, -0.591], [0.758, -1.986, -1.176], [1.943, -1.547, -1.893], [0.366, -1.043, -0.147], [-0.187, 0.255, -0.724], [-1.377, -0.12, -1.558], [-1.266, 0.2, -2.713], [-0.649, 1.194, 0.354], [-1.722, 0.86, 1.183], [-2.13, 1.73, 2.187], [-1.469, 2.939, 2.378], [-0.403, 3.28, 1.552], [-0.002, 2.414, 0.541], [1.239, -4.004, -1.377], [0.083, -3.638, -0.093], [1.809, -3.287, 0.142], [1.749, -0.618, -2.423], [2.801, -1.396, -1.219], [2.213, -2.3, -2.63], [-0.416, -1.504, 0.457], [1.199, -0.791, 0.53], [0.534, 0.751, -1.375], [-2.246, -0.074, 1.032], [-2.965, 1.465, 2.819], [-1.784, 3.611, 3.163], [0.112, 4.22, 1.691], [0.822, 2.685, -0.107]]}

Bonds of each atom but hydrogen, with their lengths:
C1: N2 1.451, H14 1.089, H15 1.089, H16 1.101
N2: C1 1.451, C3 1.453, C4 1.450
C3: N2 1.453, H17 1.087, H18 1.101, H19 1.088
C4: N2 1.450, C5 1.524, H20 1.090, H21 1.103
C5: C4 1.524, N6 1.501, C8 1.502, H22 1.091
N6: C5 1.501, O7 1.204
O7: N6 1.204
C8: C5 1.502, C9 1.396, C13 1.394
C9: C8 1.396, C10 1.390, H23 1.082
C10: C9 1.390, C11 1.391, H24 1.080
C11: C10 1.391, C12 1.391, H25 1.080
C12: C11 1.391, C13 1.390, H26 1.081
C13: C8 1.394, C12 1.390, H27 1.083

Double bond: N6=O7
Aromatic bonds: C8:C9, C8:C13, C9:C10, C10:C11, C11:C12, C12:C13

SMILES: CN(C)C[C@@H](N=O)c1ccccc1

---

{"atoms": ["F", "C", "F", "F", "C", "N", "C", "C", "C", "C", "Cl", "N", "H", "H", "H", "H"],
 "positions": [[-1.474, 2.54, -1.452], [-0.934, 2.488, -0.23], [-1.93, 2.489, 0.652], [-0.223, 3.591, -0.05], [-0.086, 1.233, -0.091], [1.23, 1.385, -0.131], [1.931, 0.252, -0.037], [1.329, -0.992, 0.089], [-0.058, -1.017, 0.109], [-0.899, -2.256, 0.225], [0.039, -3.757, 0.325], [-0.775, 0.106, 0.018], [3.007, 0.351, -0.066], [1.911, -1.896, 0.165], [-1.55, -2.327, -0.642], [-1.517, -2.189, 1.116]]}

Bonds of each atom but hydrogen, with their lengths:
F1: C2 1.337
C2: F1 1.337, F3 1.330, F4 1.325, C5 1.521
F3: C2 1.330
F4: C2 1.325
C5: C2 1.521, N6 1.325, N12 1.325
N6: C5 1.325, C7 1.336
C7: N6 1.336, C8 1.388, H13 1.081
C8: C7 1.388, C9 1.387, H14 1.078
C9: C8 1.387, C10 1.502, N12 1.335
C10: C9 1.502, Cl11 1.773, H15 1.087, H16 1.086
Cl11: C10 1.773
N12: C5 1.325, C9 1.335

Aromatic bonds: C5:N6, C5:N12, N6:C7, C7:C8, C8:C9, C9:N12

SMILES: FC(F)(F)c1nccc(CCl)n1